Computed geometry and vibrations (isolated molecules, Å, at the energy minimum)

**CC(C)(C)[C@H](O)CCO[C@H]1CN[C@H](S(N)(=O)=O)N1, C10H23N3O4S**

41
CC(C)(C)[C@H](O)CCO[C@H]1CN[C@H](S(N)(=O)=O)N1 C10H23N3O4S
C -0.07 2.72 2.17
C -1.28 1.79 2.06
C -1.54 1.17 3.43
C -2.50 2.59 1.61
C -0.95 0.69 1.04
O -0.52 1.32 -0.16
C -2.09 -0.29 0.77
C -1.61 -1.55 0.07
O -1.07 -1.20 -1.20
C 0.05 -1.98 -1.60
C 0.42 -1.54 -3.01
N 1.16 -0.32 -2.73
C 1.90 -0.53 -1.51
S 3.65 -0.91 -1.77
N 3.58 -2.35 -2.58
O 4.24 -1.09 -0.48
O 4.18 0.03 -2.71
N 1.27 -1.67 -0.88
H 0.82 2.17 2.47
H -0.26 3.49 2.92
H 0.13 3.21 1.21
H -0.70 0.55 3.75
H -2.45 0.57 3.45
H -1.66 1.96 4.18
H -2.67 3.42 2.30
H -3.40 1.98 1.60
H -2.35 3.00 0.61
H -0.11 0.12 1.47
H -0.59 0.67 -0.87
H -2.84 0.20 0.15
H -2.56 -0.59 1.70
H -0.84 -2.04 0.69
H -2.42 -2.26 -0.07
H -0.19 -3.04 -1.51
H -0.48 -1.33 -3.59
H 1.01 -2.32 -3.49
H 1.74 0.02 -3.48
H 1.93 0.37 -0.89
H 3.67 -3.14 -1.95
H 4.27 -2.36 -3.31
H 1.16 -1.56 0.12

Harmonic vibrations (cm^-1): 16, 29, 36, 71, 77, 97, 101, 139, 179, 192, 213, 223, 238, 245, 258, 269, 298, 307, 330, 336, 359, 365, 389, 407, 433, 444, 464, 476, 485, 521, 546, 568, 602, 622, 658, 666, 777, 781, 818, 860, 868, 886, 921, 926, 951, 953, 963, 965, 977, 1003, 1017, 1022, 1036, 1044, 1091, 1098, 1107, 1129, 1136, 1144, 1171, 1189, 1224, 1236, 1254, 1259, 1279, 1282, 1293, 1326, 1336, 1338, 1350, 1369, 1384, 1391, 1392, 1400, 1401, 1424, 1425, 1435, 1451, 1469, 1480, 1486, 1493, 1497, 1510, 1511, 1516, 1525, 1530, 1583, 2904, 3002, 3025, 3028, 3033, 3038, 3045, 3046, 3059, 3067, 3095, 3099, 3100, 3106, 3112, 3124, 3132, 3137, 3530, 3569, 3592, 3645, 3737
Zero-point energy: 222.4 kcal/mol
Entropy at 298.15 K (vibrations below 60 cm^-1 counted as 60): 599.3 J/(mol K)
Rotational constants (GHz): 0.669, 0.202, 0.177

**CC(C)(C)[C@H](O)CCO[C@H]1CN[C@@H](S(N)(=O)=O)N1, C10H23N3O4S**

41
CC(C)(C)[C@H](O)CCO[C@H]1CN[C@@H](S(N)(=O)=O)N1 C10H23N3O4S
C -0.30 3.56 0.67
C 0.36 2.45 1.49
C 1.88 2.58 1.38
C -0.03 2.58 2.96
C -0.04 1.07 0.96
O 0.52 0.92 -0.34
C -1.54 0.79 0.94
C -1.86 -0.67 0.70
O -1.52 -1.00 -0.64
C -1.43 -2.40 -0.85
C -1.54 -2.71 -2.34
N -0.37 -3.55 -2.63
C 0.63 -3.22 -1.65
S 1.64 -1.80 -2.21
N 2.35 -1.26 -0.83
O 2.67 -2.33 -3.06
O 0.75 -0.78 -2.69
N -0.15 -2.97 -0.48
H -1.38 3.57 0.81
H -0.08 3.44 -0.39
H 0.08 4.53 0.99
H 2.38 1.78 1.94
H 2.21 2.53 0.35
H 2.21 3.53 1.80
H 0.38 1.76 3.55
H -1.11 2.59 3.10
H 0.36 3.51 3.37
H 0.43 0.33 1.63
H -0.05 0.34 -0.87
H -2.02 1.40 0.17
H -1.97 1.07 1.90
H -1.30 -1.29 1.40
H -2.93 -0.87 0.86
H -2.22 -2.87 -0.26
H -2.46 -3.25 -2.57
H -1.54 -1.76 -2.87
H -0.04 -3.45 -3.58
H 1.36 -4.02 -1.52
H 3.36 -1.30 -0.90
H 1.97 -0.35 -0.55
H 0.35 -2.49 0.26

Harmonic vibrations (cm^-1): 14, 32, 68, 72, 84, 127, 148, 166, 187, 195, 220, 224, 239, 251, 268, 274, 297, 308, 330, 338, 366, 386, 394, 406, 416, 439, 459, 476, 512, 526, 556, 573, 604, 641, 659, 729, 764, 782, 806, 845, 868, 887, 925, 926, 952, 953, 963, 973, 985, 1003, 1033, 1038, 1046, 1052, 1099, 1114, 1128, 1138, 1143, 1158, 1184, 1190, 1224, 1246, 1258, 1259, 1274, 1282, 1294, 1307, 1335, 1342, 1353, 1384, 1387, 1397, 1398, 1400, 1403, 1413, 1425, 1442, 1450, 1470, 1487, 1488, 1494, 1499, 1511, 1516, 1520, 1526, 1530, 1599, 2930, 2991, 3024, 3027, 3034, 3037, 3041, 3058, 3067, 3073, 3095, 3101, 3101, 3108, 3114, 3120, 3123, 3131, 3360, 3562, 3585, 3612, 3702
Zero-point energy: 222.8 kcal/mol
Entropy at 298.15 K (vibrations below 60 cm^-1 counted as 60): 586.8 J/(mol K)
Rotational constants (GHz): 0.668, 0.243, 0.201